Bonds broken and formed (calculated, isolated molecules, 298.15 K, bond dissociation enthalpies in kcal/mol, ±0.5 kcal/mol)

C=CC1CCNCC1 + chloromethane, CCl -> methane, C + C=CC1CCNC(Cl)C1; broken H-C in C=CC1CCNCC1 91.9, C-Cl in chloromethane, CCl 83.6; formed H-C in methane, C 104.7, C-Cl in C=CC1CCNC(Cl)C1 83.5; ΔH 175.5 - 188.2 = -12.7 kcal/mol

C=CN1CCC(C)CC1 + hydrogen peroxide, OO -> water, O + C=C(O)N1CCC(C)CC1; broken H-C in C=CN1CCC(C)CC1 106.9, O-O in hydrogen peroxide, OO 50.1; formed H-O in water, O 118.6, C-O in C=C(O)N1CCC(C)CC1 107.5; ΔH 157.0 - 226.1 = -69.1 kcal/mol

CC(=O)C1CCNCC1 + hydrogen peroxide, OO -> OC1CCNCC1 + acetic acid, CC(=O)O; broken C-C in CC(=O)C1CCNCC1 81.6, O-O in hydrogen peroxide, OO 50.1; formed C-O in OC1CCNCC1 95.9, C-O in acetic acid, CC(=O)O 109.3; ΔH 131.7 - 205.2 = -73.5 kcal/mol

CC(=O)N1CCCCC1 + methane, C -> acetone, CC(C)=O + piperidine, C1CCNCC1; broken C-N in CC(=O)N1CCCCC1 91.3, C-H in methane, C 104.7; formed C-C in acetone, CC(C)=O 84.2, N-H in piperidine, C1CCNCC1 95.1; ΔH 196.0 - 179.3 = 16.7 kcal/mol